**Geometry, computed (gas phase, Å, at the energy minimum)**

48
C16H25N3O3S
H 4.094 -2.699 -1.302
N -0.826 -1.192 1.355
H 3.126 1.001 2.108
H 0.566 2.519 -1.237
H -1.595 3.066 0.762
H 2.881 -2.608 0.852
H 2.310 -0.446 2.698
H -0.059 3.485 -2.581
C -1.794 2.200 0.129
C -2.673 3.635 -1.692
H 3.989 -1.049 -0.702
H 1.887 -3.254 -0.429
H 1.036 0.727 0.858
H -1.928 1.798 -3.331
H -2.614 4.489 -1.016
O 2.821 -1.394 -2.296
H -3.115 -0.445 1.428
H -2.541 4.001 -2.712
C 2.804 -0.003 1.834
C -0.217 3.216 -1.535
S -2.720 -0.052 -1.932
O 0.019 -2.131 -1.660
C -1.348 -2.541 3.242
C 0.373 -1.193 -0.992
C -0.087 -3.077 3.135
H 3.696 -0.592 1.627
O -0.044 0.069 -1.227
H -3.671 3.203 -1.609
C -1.605 2.603 -1.331
C 0.366 -1.793 1.340
H 2.385 0.489 -0.228
C -1.743 1.449 -2.320
C 1.290 -1.307 0.227
C -1.694 -1.569 2.289
C 1.869 0.063 0.633
H -0.619 -0.254 -3.192
H 2.206 -2.060 -2.615
H 0.248 -3.832 3.835
H -2.823 1.883 0.305
H -2.034 -2.855 4.014
H -3.669 -1.371 2.757
H -0.120 4.123 -0.938
N 0.795 -2.723 2.183
C 3.402 -1.879 -1.093
C 2.375 -2.345 -0.075
N -2.901 -0.937 2.281
H -1.138 1.386 0.426
C -0.963 0.198 -2.272
SMILES: CC[C@](CCO)(C(=O)O[C@H]1S[C@H]1C(C)(C)C)c1nccc(N)n1